Acidities (calculated, isolated molecules, 298.15 K, machine-learned potential, ±3 kJ/mol)

C(=NC1CCNCCS1)n1nc2ncnnc2n1

ion formed: atom; deprotonation enthalpy (kJ/mol)
C(=NC1CC[N-]CCS1)n1nc2ncnnc2n1: N; 1494

C(=NOCSC12CCCCNC1CCOCC2)c1cnn[nH]1

C(=NOCSC12CCCCNC1CCOCC2)c1cnn[n-]1: N; 1387

C(=Nc1cc2c(c3c[nH]nc13)CCC2)C1CC1

C(=Nc1cc2c(c3c[n-]nc13)CCC2)C1CC1: N; 1419